Dissociation curves, computed (gas phase, molecules kept rigid in the shapes that they have in contact, zero with the same shapes far apart, ±0.4 kJ/mol)

N#C[C@@H](F)CCl and N#Cc1ccccc1, C···N

| distance (Å) | energy (kJ/mol) |
| --- | --- |
| 2.84 | -15 |
| 3.04 | -26 |
| 3.24 | -29 |
| 3.44 | -27 |
| 3.64 | -24 |
| 3.94 | -19 |
| 4.24 | -15 |
| 4.74 | -10 |
| 5.24 | -7 |
| 6.24 | -4 |
| 7.24 | -2 |
| 9.24 | -1 |

CS/C=C/C[SiH3] and CC(C)=O, S···C

| distance (Å) | energy (kJ/mol) |
| --- | --- |
| 3.14 | -11 |
| 3.34 | -20 |
| 3.54 | -21 |
| 3.74 | -20 |
| 3.94 | -18 |
| 4.24 | -14 |
| 4.54 | -11 |
| 5.04 | -7 |
| 5.54 | -4 |
| 6.54 | -2 |
| 7.54 | -1 |
| 9.54 | 0 |

CC(=O)O and CC(=O)O, H···O

| distance (Å) | energy (kJ/mol) |
| --- | --- |
| 1.27 | -10 |
| 1.47 | -69 |
| 1.67 | -81 |
| 1.87 | -75 |
| 2.07 | -64 |
| 2.37 | -47 |
| 2.67 | -33 |
| 3.17 | -19 |
| 3.67 | -11 |
| 4.67 | -5 |
| 5.67 | -2 |
| 7.67 | -1 |

NC=C=CCN and F, N···H

| distance (Å) | energy (kJ/mol) |
| --- | --- |
| 1.25 | -14 |
| 1.45 | -54 |
| 1.65 | -63 |
| 1.85 | -58 |
| 2.05 | -50 |
| 2.35 | -37 |
| 2.65 | -27 |
| 3.15 | -15 |
| 3.65 | -9 |
| 4.65 | -4 |
| 5.65 | -2 |
| 7.65 | -1 |

CC and Oc1ccccc1, C···C

| distance (Å) | energy (kJ/mol) |
| --- | --- |
| 3.14 | -3 |
| 3.34 | -9 |
| 3.54 | -11 |
| 3.74 | -10 |
| 3.94 | -9 |
| 4.24 | -6 |
| 4.54 | -5 |
| 5.04 | -3 |
| 5.54 | -1 |
| 6.54 | -1 |
| 7.54 | 0 |
| 9.54 | 0 |

NC=O and C#N, O···H

| distance (Å) | energy (kJ/mol) |
| --- | --- |
| 1.59 | -13 |
| 1.79 | -26 |
| 1.99 | -29 |
| 2.19 | -27 |
| 2.39 | -24 |
| 2.69 | -20 |
| 2.99 | -15 |
| 3.49 | -11 |
| 3.99 | -8 |
| 4.99 | -4 |
| 5.99 | -3 |
| 7.99 | -1 |